## Bond lengths and angles (computed, isolated molecules, atoms numbered as in the SMILES, hydrogens last)

### CC(=O)NCO/C=C\[Si](C)(C)C

{"bond": "C1-C2", "length_angstrom": 1.507}
{"bond": "C2=O3", "length_angstrom": 1.215}
{"bond": "C2-N4", "length_angstrom": 1.371}
{"bond": "N4-C5", "length_angstrom": 1.432}
{"bond": "C5-O6", "length_angstrom": 1.416}
{"bond": "O6-C7", "length_angstrom": 1.371}
{"bond": "C7=C8", "length_angstrom": 1.335}
{"bond": "C8-Si9", "length_angstrom": 1.863}
{"bond": "Si9-C10", "length_angstrom": 1.870}
{"bond": "Si9-C11", "length_angstrom": 1.869}
{"bond": "Si9-C12", "length_angstrom": 1.867}

{"angle": "C1-C2-O3", "value_degrees": 122.9}
{"angle": "C1-C2-N4", "value_degrees": 114.7}
{"angle": "O3-C2-N4", "value_degrees": 122.4}
{"angle": "C2-N4-C5", "value_degrees": 122.2}
{"angle": "N4-C5-O6", "value_degrees": 113.1}
{"angle": "C5-O6-C7", "value_degrees": 114.6}
{"angle": "O6-C7-C8", "value_degrees": 120.8}
{"angle": "C7-C8-Si9", "value_degrees": 124.4}
{"angle": "C8-Si9-C10", "value_degrees": 110.0}
{"angle": "C8-Si9-C11", "value_degrees": 107.8}
{"angle": "C8-Si9-C12", "value_degrees": 110.3}
{"angle": "C10-Si9-C11", "value_degrees": 109.6}
{"angle": "C10-Si9-C12", "value_degrees": 109.4}
{"angle": "C11-Si9-C12", "value_degrees": 109.8}

### CC(=O)NCO/C=C/c1ccc(Cl)cc1

{"bond": "C1-C2", "length_angstrom": 1.507}
{"bond": "C2=O3", "length_angstrom": 1.218}
{"bond": "C2-N4", "length_angstrom": 1.365}
{"bond": "N4-C5", "length_angstrom": 1.434}
{"bond": "C5-O6", "length_angstrom": 1.414}
{"bond": "O6-C7", "length_angstrom": 1.363}
{"bond": "C7=C8", "length_angstrom": 1.337}
{"bond": "C8-C9", "length_angstrom": 1.467}
{"bond": "C9:C10", "length_angstrom": 1.400}
{"bond": "C10:C11", "length_angstrom": 1.387}
{"bond": "C11:C12", "length_angstrom": 1.390}
{"bond": "C12-Cl13", "length_angstrom": 1.732}
{"bond": "C12:C14", "length_angstrom": 1.386}
{"bond": "C14:C15", "length_angstrom": 1.389}
{"bond": "C15:C9", "length_angstrom": 1.398}

{"angle": "C1-C2-O3", "value_degrees": 122.0}
{"angle": "C1-C2-N4", "value_degrees": 115.3}
{"angle": "O3-C2-N4", "value_degrees": 122.6}
{"angle": "C2-N4-C5", "value_degrees": 123.8}
{"angle": "N4-C5-O6", "value_degrees": 112.2}
{"angle": "C5-O6-C7", "value_degrees": 117.9}
{"angle": "O6-C7-C8", "value_degrees": 127.5}
{"angle": "C7-C8-C9", "value_degrees": 123.9}
{"angle": "C8-C9-C10", "value_degrees": 123.8}
{"angle": "C8-C9-C15", "value_degrees": 118.3}
{"angle": "C10-C9-C15", "value_degrees": 117.9}
{"angle": "C9-C10-C11", "value_degrees": 121.2}
{"angle": "C10-C11-C12", "value_degrees": 119.5}
{"angle": "C11-C12-Cl13", "value_degrees": 119.5}

### CC(=O)NCO/C=C\c1ccc(Cl)cc1

{"bond": "C1-C2", "length_angstrom": 1.507}
{"bond": "C2=O3", "length_angstrom": 1.215}
{"bond": "C2-N4", "length_angstrom": 1.372}
{"bond": "N4-C5", "length_angstrom": 1.430}
{"bond": "C5-O6", "length_angstrom": 1.420}
{"bond": "O6-C7", "length_angstrom": 1.364}
{"bond": "C7=C8", "length_angstrom": 1.339}
{"bond": "C8-C9", "length_angstrom": 1.461}
{"bond": "C9:C10", "length_angstrom": 1.402}
{"bond": "C10:C11", "length_angstrom": 1.389}
{"bond": "C11:C12", "length_angstrom": 1.388}
{"bond": "C12-Cl13", "length_angstrom": 1.732}
{"bond": "C12:C14", "length_angstrom": 1.388}
{"bond": "C14:C15", "length_angstrom": 1.387}
{"bond": "C15:C9", "length_angstrom": 1.401}

{"angle": "C1-C2-O3", "value_degrees": 123.1}
{"angle": "C1-C2-N4", "value_degrees": 114.6}
{"angle": "O3-C2-N4", "value_degrees": 122.3}
{"angle": "C2-N4-C5", "value_degrees": 122.3}
{"angle": "N4-C5-O6", "value_degrees": 113.1}
{"angle": "C5-O6-C7", "value_degrees": 114.2}
{"angle": "O6-C7-C8", "value_degrees": 123.4}
{"angle": "C7-C8-C9", "value_degrees": 129.5}
{"angle": "C8-C9-C10", "value_degrees": 124.1}
{"angle": "C8-C9-C15", "value_degrees": 118.0}
{"angle": "C10-C9-C15", "value_degrees": 117.9}
{"angle": "C9-C10-C11", "value_degrees": 120.9}
{"angle": "C10-C11-C12", "value_degrees": 119.7}
{"angle": "C11-C12-Cl13", "value_degrees": 119.6}